Reaction enthalpies from bond strengths, calculated (gas phase, 298.15 K, bond dissociation enthalpies in kcal/mol, ±0.5 kcal/mol)

CC(S)CC(N)=O + Cl -> CC(Cl)CC(N)=O + S; broken C-S in CC(S)CC(N)=O 74.8, Cl-H in Cl 103.0; formed C-Cl in CC(Cl)CC(N)=O 85.0, S-H in S 90.9; ΔH 177.8 - 175.9 = 1.9 kcal/mol

CC(S)CC1CC1 + F -> CC(F)CC1CC1 + S; broken C-S in CC(S)CC1CC1 74.3, F-H in F 136.3; formed C-F in CC(F)CC1CC1 115.4, S-H in S 90.9; ΔH 210.6 - 206.3 = 4.3 kcal/mol